## Deprotonation enthalpies, computed (gas phase, 298.15 K, ±2 kJ/mol)

### CC(=O)NCNC(=O)C(C)N

| ion formed | atom | deprotonation enthalpy (kJ/mol) |
| --- | --- | --- |
| CC(=O)NC[N-]C(=O)C(C)N | N | 1456.2 |
| CC(=O)[N-]CNC(=O)C(C)N | N | 1464.1 |
| [CH2-]C(=O)NCNC(=O)C(C)N | C | 1535.7 |
| CC(=O)NCNC(=O)[C-](C)N | C | 1541.8 |

### CSc1cc(OC(C)=O)ccn1

| ion formed | atom | deprotonation enthalpy (kJ/mol) |
| --- | --- | --- |
| [CH2-]C(=O)Oc1ccnc(SC)c1 | C | 1482.4 |

### COCC(CCN)S(C)(=O)=O

| ion formed | atom | deprotonation enthalpy (kJ/mol) |
| --- | --- | --- |
| COC[C-](CCN)S(C)(=O)=O | C | 1504.5 |
| [CH2-]S(=O)(=O)C(CCN)COC | C | 1523.4 |
| COCC(CC[NH-])S(C)(=O)=O | N | 1595.1 |

### CC(=O)C1CN(CN)CCO1

| ion formed | atom | deprotonation enthalpy (kJ/mol) |
| --- | --- | --- |
| [CH2-]C(=O)C1CN(CN)CCO1 | C | 1520.6 |
| CC(=O)[C-]1CN(CN)CCO1 | C | 1527.2 |
| CC(=O)C1CN(C[NH-])CCO1 | N | 1604.0 |

### COC(=O)C(O)CC=O

| ion formed | atom | deprotonation enthalpy (kJ/mol) |
| --- | --- | --- |
| COC(=O)C(O)[CH-]C=O | C | 1464.5 |
| COC(=O)C([O-])CC=O | O | 1505.0 |
| COC(=O)[C-](O)CC=O | C | 1518.4 |

### CCc1cccc(CC[N+](=O)[O-])c1

| ion formed | atom | deprotonation enthalpy (kJ/mol) |
| --- | --- | --- |
| CCc1cccc(C[CH-][N+](=O)[O-])c1 | C | 1473.2 |